Computed geometry of CN(C)[C@H]1CC[C@@H]2CCN[C@H]2C1, C10H20N2 (gas phase, Å, at the energy minimum)

Rotational constants (GHz): 1.959, 0.547, 0.479

32
C10H20N2
C -0.5903 -2.9863 1.6716
N -1.2295 -1.6886 1.5671
C -1.1179 -0.9818 2.8308
C -0.7508 -0.9272 0.4098
C -1.7404 0.1821 0.0440
C -1.3321 0.9284 -1.2293
C 0.0809 1.4500 -1.0632
C 0.7736 2.1410 -2.2333
C 2.2784 1.9202 -1.9472
N 2.3230 1.0113 -0.7802
C 1.0427 0.3157 -0.7623
C 0.6815 -0.3773 0.5335
H 0.4837 -2.9272 1.9038
H -0.7115 -3.5335 0.7377
H -1.0688 -3.5571 2.4670
H -1.5798 0.0002 2.7611
H -1.6468 -1.5463 3.5979
H -0.0782 -0.8531 3.1641
H -0.7550 -1.6395 -0.4230
H -1.7979 0.9043 0.8626
H -2.7297 -0.2632 -0.0612
H -1.3738 0.2522 -2.0893
H -2.0324 1.7413 -1.4282
H 0.1103 2.1166 -0.1942
H 0.4884 1.6567 -3.1687
H 0.5187 3.1958 -2.3152
H 2.7876 2.8518 -1.7042
H 2.7720 1.4909 -2.8233
H 3.1023 0.3711 -0.8444
H 0.9629 -0.4173 -1.5855
H 0.7461 0.3530 1.3432
H 1.3829 -1.1842 0.7584